# Computed bonds broken and formed (gas phase, 298.15 K, bond dissociation enthalpies in kcal/mol, ±0.6 kcal/mol)

COC(=O)C(NC(=O)c1ccccc1)C(C)=O + chlorine, ClCl -> hydrogen chloride, Cl + COC(=O)C(NC(=O)c1ccccc1Cl)C(C)=O
Broken: H-C in COC(=O)C(NC(=O)c1ccccc1)C(C)=O 111.4, Cl-Cl in chlorine, ClCl 57.8
Formed: H-Cl in hydrogen chloride, Cl 103.0, C-Cl in COC(=O)C(NC(=O)c1ccccc1Cl)C(C)=O 92.8
ΔH = 169.2 - 195.8 = -26.6 kcal/mol

CC(=O)Oc1ccc(OC(C)=O)o1 + hydrogen peroxide, OO -> CC(=O)Oc1ccc(O)o1 + peracetic acid, CC(=O)OO
Broken: C-O in CC(=O)Oc1ccc(OC(C)=O)o1 106.1, O-O in hydrogen peroxide, OO 50.1
Formed: C-O in CC(=O)Oc1ccc(O)o1 117.7, O-O in peracetic acid, CC(=O)OO 45.8
ΔH = 156.2 - 163.5 = -7.3 kcal/mol

NCC(=O)NCC(F)F + hydrogen, [H][H] -> CC(F)F + NCC(N)=O
Broken: C-N in NCC(=O)NCC(F)F 99.6, H-H in hydrogen, [H][H] 104.1
Formed: C-H in CC(F)F 104.9, N-H in NCC(N)=O 113.4
ΔH = 203.7 - 218.3 = -14.6 kcal/mol